Enthalpies of isomers (calculated, isolated molecules, 298.15 K)

C14H21NO2 (±0.7 kcal/mol):

isomer: ΔH relative to the lowest isomer listed (kcal/mol)
CC(C)(C)C1(CC(=O)c2ccno2)CCCC1: 55.4
OCc1ccc(NO)c(CC2CCCCC2)c1: 52.0
c1cc(O[C@]23CCCCC[C@@H]2CNCC3)co1: 51.3
CC(=O)O[C@H](CCN(C)C)Cc1ccccc1: 20.7
Cc1ccc(C[C@H](C)OC(=O)CN(C)C)cc1: 20.3
CC(=O)Oc1cc(C(C)(C)C)ccc1N(C)C: 20.3
C[C@H]1CC[C@H](C(=O)NC(=O)[C@H]2CC[C@H]3C[C@H]32)C1: 16.3
CN(C)COC(=O)c1cccc(C(C)(C)C)c1: 16.3
COc1ccc(CC(=O)NCC(C)(C)C)cc1: 12.4
CCOc1cccc(C(=O)NC(C)(C)CC)c1: 10.9
C[C@H](Cc1ccncc1)OC(=O)CC(C)(C)C: 6.9
CC(C)(C)CNC(=O)OCCc1ccccc1: 0.0

C6H13N (±0.17 kcal/mol):

CC(C)[C@H]1C[C@H]1N: 0.8
CC(C)[C@H]1C[C@@H]1N: 0.0

C5H4F5NO2 (±0.2 kcal/mol):

O=C1N[C@H](C(F)F)[C@@H]1OC(F)(F)F: 0.6
O=C1N[C@H](C(F)F)[C@H]1OC(F)(F)F: 0.0

C17H28N4O2 (±0.3 kcal/mol):

CCO[C@]12CNC[C@@H]1CC[C@H](N(C)c1cc(C(C)=O)n(C)c1)N2: 5.6
CCO[C@]12CNC[C@H]1CC[C@@H](N(C)c1cc(C(C)=O)n(C)c1)N2: 0.6
CCO[C@]12CNC[C@H]1CC[C@H](N(C)c1cc(C(C)=O)n(C)c1)N2: 0.6
CCO[C@]12CNC[C@@H]1CC[C@@H](N(C)c1cc(C(C)=O)n(C)c1)N2: 0.0

C7H12N2O4 (±0.2 kcal/mol):

COC(=O)[C@H]1CCC[C@@H]([N+](=O)[O-])N1: 4.2
COC(=O)[C@H]1CCC[C@H]([N+](=O)[O-])N1: 0.0

C13H18O4S (±0.8 kcal/mol):

CS(=O)(=O)C[C@H](CCC(=O)O)Cc1ccccc1: 2.0
CS(=O)(=O)[C@H](CCC(=O)O)CCc1ccccc1: 0.0

C8H12N2O (±0.2 kcal/mol):

N#C[C@H]1NCC[C@H]2OCC[C@H]12: 2.4
N#C[C@H]1NCC[C@H]2OCC[C@@H]12: 1.2
N#C[C@H]1NCC[C@@H]2OCC[C@@H]12: 1.2
N#C[C@H]1NCC[C@@H]2OCC[C@H]12: 0.0

C6H10S (±0.3 kcal/mol):

C#C[C@H](C)CSC: 15.9
C=CC[C@H]1C[C@@H]1S: 9.7
C=CCSCC=C: 5.9
C=CCC(=S)CC: 0.0